**Conformers (calculated, isolated molecules, atoms numbered as in the SMILES, hydrogens last, ±0.1 kcal/mol)**

**FC(F)(F)CCCCCCc1ccccc1**

conformer	shape	energy above the lowest (kcal/mol)
1	F1-C2-C5-C6 60°; C2-C5-C6-C7 176°; C5-C6-C7-C8 54°; C6-C7-C8-C9 60°; C7-C8-C9-C10 -167°	0.00
2	F1-C2-C5-C6 -60°; C2-C5-C6-C7 -179°; C5-C6-C7-C8 180°; C6-C7-C8-C9 -180°; C7-C8-C9-C10 179°	0.14
3	F1-C2-C5-C6 60°; C2-C5-C6-C7 177°; C5-C6-C7-C8 65°; C6-C7-C8-C9 176°; C7-C8-C9-C10 180°	0.44
4	F1-C2-C5-C6 180°; C2-C5-C6-C7 179°; C5-C6-C7-C8 -171°; C6-C7-C8-C9 62°; C7-C8-C9-C10 64°	0.50
5	F1-C2-C5-C6 -60°; C2-C5-C6-C7 174°; C5-C6-C7-C8 63°; C6-C7-C8-C9 176°; C7-C8-C9-C10 179°	0.63

**O=C(Nc1csc2ccccc12)[C@H]1CCSC1**

conformer	shape	energy above the lowest (kcal/mol)
1	O1-C2-N3-C4 1°; C2-N3-C4-C5 1°; O1-C2-C13-C14 -60°	0.00
2	O1-C2-N3-C4 0°; C2-N3-C4-C5 -2°; O1-C2-C13-C14 4°	0.81
3	O1-C2-N3-C4 0°; C2-N3-C4-C5 0°; O1-C2-C13-C14 -111°	1.43
4	O1-C2-N3-C4 0°; C2-N3-C4-C5 -2°; O1-C2-C13-C14 122°	1.64